# Computed proton affinities (gas phase, 298.15 K, ±0.5 kcal/mol)

## COC(=O)C1CCCC1N

{"ion_formed": "COC(=O)C1CCCC1[NH3+]", "atom": "N", "proton_affinity_kcal_per_mol": 229.2}

## FC=CCS

{"ion_formed": "FC=CC[SH2+]", "atom": "S", "proton_affinity_kcal_per_mol": 188.3}

## C=CCC1C(=O)NC(=O)C1[Si](C)(C)C

{"ion_formed": "C=CCC1C(=[OH+])NC(=O)C1[Si](C)(C)C", "atom": "O", "proton_affinity_kcal_per_mol": 208.4}
{"ion_formed": "C=CCC1C(=O)NC(=[OH+])C1[Si](C)(C)C", "atom": "O", "proton_affinity_kcal_per_mol": 207.4}

## COC(=O)c1nc(NC(C)=O)co1

{"ion_formed": "COC(=O)c1nc(NC(C)=[OH+])co1", "atom": "O", "proton_affinity_kcal_per_mol": 213.9}
{"ion_formed": "COC(=[OH+])c1nc(NC(C)=O)co1", "atom": "O", "proton_affinity_kcal_per_mol": 202.4}
{"ion_formed": "C[OH+]C(=O)c1nc(NC(C)=O)co1", "atom": "O", "proton_affinity_kcal_per_mol": 182.3}

## CC(=O)NC(=S)C[SiH3]

{"ion_formed": "CC(=O)NC(=[SH+])C[SiH3]", "atom": "S", "proton_affinity_kcal_per_mol": 211.9}
{"ion_formed": "CC(=[OH+])NC(=S)C[SiH3]", "atom": "O", "proton_affinity_kcal_per_mol": 209.9}

## CCC1CCCO1

{"ion_formed": "CCC1CCC[OH+]1", "atom": "O", "proton_affinity_kcal_per_mol": 202.1}

## NC(NC(=O)c1ccccc1)[N+](=O)[O-]

{"ion_formed": "[NH3+]C(NC(=O)c1ccccc1)[N+](=O)[O-]", "atom": "N", "proton_affinity_kcal_per_mol": 209.8}
{"ion_formed": "NC(NC(=[OH+])c1ccccc1)[N+](=O)[O-]", "atom": "O", "proton_affinity_kcal_per_mol": 207.8}

## O=C(Cn1nccn1)c1nnon1

{"ion_formed": "O=C(Cn1ncc[nH+]1)c1nnon1", "atom": "N", "proton_affinity_kcal_per_mol": 203.3}
{"ion_formed": "O=C(Cn1nccn1)c1nno[nH+]1", "atom": "N", "proton_affinity_kcal_per_mol": 175.3}
{"ion_formed": "O=C(Cn1nccn1)c1n[nH+]on1", "atom": "N", "proton_affinity_kcal_per_mol": 165.6}

## FC1COC(Br)C1

{"ion_formed": "FC1C[OH+]C(Br)C1", "atom": "O", "proton_affinity_kcal_per_mol": 182.0}

## CP(C)CCCCCl

{"ion_formed": "C[PH+](C)CCCCCl", "atom": "P", "proton_affinity_kcal_per_mol": 231.7}